Calculated enthalpies of isomers (gas phase, 298.15 K)

C11H18BrF4NO (±0.3 kcal/mol):

isomer: enthalpy above the lowest of these (kcal/mol)
- CN(CF)[C@H]1[C@H](OCCBr)CCC[C@@H]1C(F)(F)F: 0.0
- CN(CF)[C@H]1[C@H](OCCBr)CCC[C@H]1C(F)(F)F: 1.3
- CN(CF)[C@@H]1[C@H](OCCBr)CCC[C@H]1C(F)(F)F: 2.5
- CN(CF)[C@H]1[C@@H](OCCBr)CCC[C@H]1C(F)(F)F: 5.1

C6H13NO2S2 (±0.5 kcal/mol):

- C[C@]1(S(N)(=O)=O)CCCSC1: 0.0
- NS(=O)(=O)[C@H]1CCCSCC1: 6.2
- CS(=O)(=O)[C@H]1CSCCCN1: 18.5
- CS(=O)(=O)[C@H]1CCSCNC1: 22.1

C3H5BO3 (±0.3 kcal/mol):

- O=C/C=C\B(O)O: 0.0
- O=C=CCB(O)O: 3.7
- O=C1C[C@H]1B(O)O: 19.4
- O=CCBC(=O)O: 66.2

C5H6N2O6 (±0.6 kcal/mol):

- COC(=O)/C=N/OC(=O)C[N+](=O)[O-]: 0.0
- COC(=O)CC(=O)O/N=C/[N+](=O)[O-]: 1.3